Geometry, calculated (isolated molecules, Å, at the energy minimum)

17
C6H6N2O3
H 1.874 -2.311 -0.495
O -1.086 3.014 -0.064
O -1.051 -0.447 -2.286
H 0.118 0.966 2.025
H -0.150 -2.235 -1.791
H -0.228 2.675 2.240
C 0.768 -1.160 0.799
C -0.633 1.979 0.398
H -1.741 1.512 -2.185
C -0.591 0.751 -0.449
H 2.155 -2.574 1.182
N 1.571 -2.202 0.454
N -0.156 1.865 1.652
O 0.671 -0.789 1.959
C -0.325 -1.228 -1.459
C -0.001 -0.564 -0.315
C -1.195 0.749 -1.664
SMILES: NC(=O)c1cocc1C(N)=O